# Conformers (calculated, isolated molecules, atoms numbered as in the SMILES, hydrogens last, from a machine-learned potential, ±0.4 kJ/mol)

## CCOC[C@@H]1CC[C@H](SC)O1

conformer: shape | ΔE (kJ/mol)
1: C1-C2-O3-C4 -179°; C2-O3-C4-C5 -179°; O3-C4-C5-C6 -69°; C7-C8-S9-C10 178° | 0.00
2: C1-C2-O3-C4 -173°; C2-O3-C4-C5 -80°; O3-C4-C5-C6 -167°; C7-C8-S9-C10 -175° | 0.27
3: C1-C2-O3-C4 -173°; C2-O3-C4-C5 97°; O3-C4-C5-C6 49°; C7-C8-S9-C10 177° | 1.65
4: C1-C2-O3-C4 -74°; C2-O3-C4-C5 -175°; O3-C4-C5-C6 -65°; C7-C8-S9-C10 -174° | 2.06
5: C1-C2-O3-C4 -179°; C2-O3-C4-C5 176°; O3-C4-C5-C6 48°; C7-C8-S9-C10 -58° | 2.31

## C=C[C@@H]1[C@@H]2CCO[C@@H]2OC[C@@H]1C(=O)c1cccc(C(F)F)c1

1: C1-C2-C3-C4 -116°; C10-C11-C12-O13 -110°; C11-C12-C14-C15 13°; C17-C18-C19-F20 59°; C2 on C3 equatorial; C5 on C4 axial; O7 on C8 equatorial; C12 on C11 axial | 0.00
2: C1-C2-C3-C4 -119°; C10-C11-C12-O13 -11°; C11-C12-C14-C15 162°; C17-C18-C19-F20 122° | 0.25
3: C1-C2-C3-C4 -118°; C10-C11-C12-O13 -112°; C11-C12-C14-C15 16°; C17-C18-C19-F20 -22°; C2 on C3 equatorial; C5 on C4 axial; O7 on C8 equatorial; C12 on C11 axial | 1.97
4: C1-C2-C3-C4 -114°; C10-C11-C12-O13 -32°; C11-C12-C14-C15 0°; C17-C18-C19-F20 56°; C2 on C3 equatorial; C5 on C4 axial; O7 on C8 equatorial; C12 on C11 axial | 6.36
5: C1-C2-C3-C4 -124°; C10-C11-C12-O13 -10°; C11-C12-C14-C15 -24°; C17-C18-C19-F20 144° | 8.97

## C=C[C@@H]1[C@@H]2CCO[C@@H]2OC[C@H]1C(=O)c1cccc(C(F)F)c1

1: C1-C2-C3-C4 -122°; C10-C11-C12-O13 77°; C11-C12-C14-C15 -168°; C17-C18-C19-F20 37°; C2 on C3 equatorial; C5 on C4 axial; O7 on C8 equatorial; C12 on C11 equatorial | 0.00
2: C1-C2-C3-C4 -121°; C10-C11-C12-O13 53°; C11-C12-C14-C15 165°; C17-C18-C19-F20 -156°; C2 on C3 equatorial; C5 on C4 axial; O7 on C8 equatorial; C12 on C11 equatorial | 0.29
3: C1-C2-C3-C4 122°; C10-C11-C12-O13 84°; C11-C12-C14-C15 8°; C17-C18-C19-F20 30°; C2 on C3 equatorial; C5 on C4 axial; O7 on C8 equatorial; C12 on C11 equatorial | 1.56
4: C1-C2-C3-C4 -120°; C10-C11-C12-O13 48°; C11-C12-C14-C15 1°; C17-C18-C19-F20 -117°; C2 on C3 equatorial; C5 on C4 axial; O7 on C8 equatorial; C12 on C11 equatorial | 2.08
5: C1-C2-C3-C4 -12°; C10-C11-C12-O13 54°; C11-C12-C14-C15 165°; C17-C18-C19-F20 31°; C2 on C3 equatorial; C5 on C4 axial; O7 on C8 equatorial; C12 on C11 equatorial | 7.61

## C=C[C@@H]1[C@@H]2CCO[C@H]2OC[C@H]1C(=O)c1cccc(C(F)F)c1

1: C1-C2-C3-C4 -118°; C10-C11-C12-O13 120°; C11-C12-C14-C15 157°; C17-C18-C19-F20 -39°; C2 on C3 axial; C5 on C4 equatorial; O7 on C8 equatorial; C12 on C11 axial | 0.00
2: C1-C2-C3-C4 -120°; C10-C11-C12-O13 118°; C11-C12-C14-C15 -21°; C17-C18-C19-F20 -145°; C2 on C3 axial; C5 on C4 equatorial; O7 on C8 equatorial; C12 on C11 axial | 1.28
3: C1-C2-C3-C4 -118°; C10-C11-C12-O13 115°; C11-C12-C14-C15 -16°; C17-C18-C19-F20 -21°; C2 on C3 axial; C5 on C4 equatorial; O7 on C8 equatorial; C12 on C11 axial | 1.36
4: C1-C2-C3-C4 123°; C10-C11-C12-O13 118°; C11-C12-C14-C15 162°; C17-C18-C19-F20 36°; C2 on C3 axial; C5 on C4 equatorial; O7 on C8 equatorial; C12 on C11 axial | 2.64
5: C1-C2-C3-C4 121°; C10-C11-C12-O13 116°; C11-C12-C14-C15 -17°; C17-C18-C19-F20 -26°; C2 on C3 axial; C5 on C4 equatorial; O7 on C8 equatorial; C12 on C11 axial | 3.93

## COC(=O)CC(=O)NCC=O

1: C1-O2-C3-O4 1°; O2-C3-C5-C6 -141°; C3-C5-C6-O7 153°; C5-C6-N8-C9 -179°; C6-N8-C9-C10 -175°; hydrogen bond N8-H···O4 2.02 Å | 0.00
2: C1-O2-C3-O4 1°; O2-C3-C5-C6 -142°; C3-C5-C6-O7 152°; C5-C6-N8-C9 -177°; C6-N8-C9-C10 175°; hydrogen bond N8-H···O4 2.03 Å | 0.06
3: C1-O2-C3-O4 1°; O2-C3-C5-C6 -168°; C3-C5-C6-O7 177°; C5-C6-N8-C9 -171°; C6-N8-C9-C10 80°; hydrogen bond N8-H···O4 1.93 Å | 2.60
4: C1-O2-C3-O4 1°; O2-C3-C5-C6 -156°; C3-C5-C6-O7 163°; C5-C6-N8-C9 180°; C6-N8-C9-C10 71°; hydrogen bond N8-H···O4 1.95 Å | 3.95
5: C1-O2-C3-O4 3°; O2-C3-C5-C6 56°; C3-C5-C6-O7 52°; C5-C6-N8-C9 -179°; C6-N8-C9-C10 176° | 9.37

## C=CC/C=C\C(=O)CC(C)C

1: C1-C2-C3-C4 113°; C2-C3-C4-C5 92°; C4-C5-C6-O7 -19°; C5-C6-C8-C9 -171°; C6-C8-C9-C10 69° | 0.00
2: C1-C2-C3-C4 113°; C2-C3-C4-C5 88°; C4-C5-C6-O7 -13°; C5-C6-C8-C9 174°; C6-C8-C9-C10 167° | 0.27
3: C1-C2-C3-C4 114°; C2-C3-C4-C5 88°; C4-C5-C6-O7 -13°; C5-C6-C8-C9 74°; C6-C8-C9-C10 -177° | 2.33
4: C1-C2-C3-C4 -113°; C2-C3-C4-C5 -89°; C4-C5-C6-O7 15°; C5-C6-C8-C9 -74°; C6-C8-C9-C10 -62° | 2.33
5: C1-C2-C3-C4 -14°; C2-C3-C4-C5 128°; C4-C5-C6-O7 17°; C5-C6-C8-C9 -174°; C6-C8-C9-C10 -166° | 3.04